# Calculated reaction energies (isolated molecules, 298.15 K, ±0.04 eV)

reaction,type,ΔH (eV),Gibbs energy of reaction (eV)
C=CCC(=O)NCc1ccc(OC)cc1 + O -> COc1ccc(CNC(=O)CCCO)cc1,reverse of the loss of water,-0.483,0.057
COc1ccc(C(Cl)NC(=O)CCCO)cc1 + Cl -> COc1ccc(CNC(=O)CCCO)cc1 + ClCl,reverse of the chlorination of a saturated carbon,1.290,1.286
CNC(=O)CCCO + COc1ccc(C)cc1 -> COc1ccc(CNC(=O)CCCO)cc1 + C,reverse of the exchange of groups with methane,-0.227,-0.017
COc1ccc(CNC(=O)CCCO)cc1[N+](=O)[O-] + O -> COc1ccc(CNC(=O)CCCO)cc1 + O[N+](=O)[O-],reverse of the nitration of the aromatic ring with nitric acid,1.083,1.012
COc1ccc(CN)cc1 + O=C(O)CCCO -> COc1ccc(CNC(=O)CCCO)cc1 + O,reverse of the hydrolysis of the C(=O)-N bond,-0.351,-0.223
COc1ccc(CNC(=O)CCC=O)cc1 + [H][H] -> COc1ccc(CNC(=O)CCCO)cc1,reverse of the loss of hydrogen from the alcohol,-0.748,-0.335
COc1ccc(CNC(=O)CCCO)c([N+](=O)[O-])c1 + O -> COc1ccc(CNC(=O)CCCO)cc1 + O[N+](=O)[O-],reverse of the nitration of the aromatic ring with nitric acid,1.319,1.225
CCCC(=O)NCc1ccc(OC)cc1 + CO -> COc1ccc(CNC(=O)CCCO)cc1 + C,reverse of the exchange of groups with methane,-0.348,-0.210